## Geometry, calculated (gas phase, Å, at the energy minimum)

### FC(F)CSC[SiH3], C3H8F2SSi

Rotational constants (GHz): 4.349, 0.739, 0.663

15
C3H8F2SSi
F -0.3794 -1.7594 -1.4483
C 0.2261 -0.8222 -2.2266
F 0.9663 -1.4981 -3.1471
C 1.1323 0.0505 -1.3991
S 0.2396 1.1217 -0.2575
C -0.1052 0.0019 1.1117
Si -1.1077 0.8930 2.4269
H -0.5508 -0.2669 -2.7486
H 1.8469 -0.5730 -0.8632
H 1.6800 0.7066 -2.0743
H -0.6693 -0.8613 0.7608
H 0.8345 -0.3476 1.5431
H -0.3684 2.0689 2.9212
H -2.3964 1.3284 1.8595
H -1.3486 -0.0426 3.5414

### C[C@H](Cc1ccccc1)C(F)(F)F, C10H11F3

Rotational constants (GHz): 1.996, 0.378, 0.360

24
C10H11F3
C -1.8002 -1.1931 -0.1702
C -1.6368 0.2700 0.2179
C -0.3568 0.5204 1.0262
C 0.8796 0.2404 0.2162
C 1.6277 -0.9174 0.4178
C 2.7524 -1.1831 -0.3572
C 3.1428 -0.2902 -1.3475
C 2.4050 0.8711 -1.5557
C 1.2835 1.1322 -0.7785
C -2.8408 0.7490 0.9937
F -2.7579 2.0545 1.2875
F -3.9768 0.5799 0.3044
F -2.9867 0.0961 2.1557
H -0.9530 -1.5076 -0.7753
H -2.7109 -1.3502 -0.7432
H -1.8367 -1.8226 0.7185
H -1.6122 0.8870 -0.6830
H -0.3431 1.5564 1.3652
H -0.3697 -0.1138 1.9135
H 1.3282 -1.6153 1.1891
H 3.3220 -2.0857 -0.1857
H 4.0162 -0.4942 -1.9503
H 2.7062 1.5745 -2.3191
H 0.7182 2.0418 -0.9402

### C=C[C@H](N/C=C/C(F)F)C(C)C, C9H15F2N

Rotational constants (GHz): 1.581, 0.405, 0.363

27
C9H15F2N
C 2.6174 0.4283 -0.5069
C 1.3975 0.9287 -0.3265
C 0.3087 0.2235 0.4372
N -0.9165 0.1176 -0.3354
C -1.0153 -0.7026 -1.4276
C -0.1364 -1.6342 -1.8290
C -0.4569 -2.4886 -2.9841
F -0.4599 -3.8138 -2.6400
F 0.4913 -2.3766 -3.9642
C 0.0261 0.8817 1.7981
C -0.8959 0.0124 2.6438
C -0.5280 2.2981 1.6760
H 2.8889 -0.5420 -0.1095
H 3.3746 0.9670 -1.0571
H 1.1430 1.8936 -0.7522
H 0.6434 -0.7979 0.6401
H -1.5040 0.9316 -0.3495
H -1.9392 -0.5788 -1.9810
H 0.8165 -1.7981 -1.3489
H -1.4244 -2.2622 -3.4319
H 0.9979 0.9441 2.2938
H -1.0302 0.4479 3.6336
H -1.8765 -0.0804 2.1778
H -0.4883 -0.9910 2.7663
H 0.1134 2.9410 1.0748
H -0.6183 2.7480 2.6637
H -1.5288 2.3025 1.2385

### O=C[C@H]1CC(=O)N(Br)C1, C5H6BrNO2

Rotational constants (GHz): 1.976, 0.747, 0.606

15
C5H6BrNO2
O -1.6190 1.6286 1.2541
C -0.9489 1.6449 0.2544
C -0.5876 0.4203 -0.5612
C 0.9224 0.3731 -0.8269
C 1.4764 -0.5875 0.2145
O 2.6348 -0.8326 0.4407
N 0.3844 -1.1286 0.8493
Br 0.5881 -2.6015 1.9205
C -0.8896 -0.8753 0.1934
H -0.5509 2.5962 -0.1440
H -1.1542 0.4876 -1.4918
H 1.1564 -0.0370 -1.8085
H 1.4167 1.3398 -0.7440
H -1.1533 -1.6919 -0.4816
H -1.6757 -0.7361 0.9310

### C[Si](C)(C)/C(=C\CC#N)C1CC1, C10H17NSi

Rotational constants (GHz): 0.855, 0.644, 0.451

29
C10H17NSi
C 0.5315 1.4123 -1.8278
Si 0.0886 1.2738 -0.0171
C -1.3985 2.3390 0.3834
C 1.5222 1.8849 1.0105
C -0.2245 -0.5389 0.4234
C -1.2170 -1.2846 -0.0810
C -2.2538 -0.8151 -1.0683
C -2.1944 -1.5904 -2.3112
N -2.1321 -2.2092 -3.2858
C 0.7575 -1.1578 1.3662
C 2.0770 -1.6573 0.8328
C 1.0605 -2.6276 1.3723
H 1.4296 0.8311 -2.0422
H 0.7342 2.4510 -2.0954
H -0.2577 1.0465 -2.4855
H -1.6850 2.2183 1.4292
H -1.1489 3.3904 0.2273
H -2.2737 2.1177 -0.2269
H 1.7354 2.9274 0.7683
H 1.3030 1.8322 2.0779
H 2.4253 1.3036 0.8246
H -1.3170 -2.3244 0.2147
H -3.2559 -0.9331 -0.6518
H -2.1295 0.2352 -1.3203
H 0.8270 -0.6672 2.3295
H 2.2076 -1.6363 -0.2396
H 2.9691 -1.4687 1.4107
H 0.5569 -3.2595 0.6571
H 1.2624 -3.0931 2.3247

### CC(=O)Oc1cc(C(C)C)n[nH]1, C8H12N2O2

Rotational constants (GHz): 2.792, 0.424, 0.401

24
C8H12N2O2
C -0.8827 1.5370 -4.3705
C -0.8111 0.4305 -3.3670
O -1.0554 -0.7276 -3.5734
O -0.4221 0.9218 -2.1629
C -0.2717 0.1036 -1.0758
C 0.1230 0.5029 0.1756
C 0.1240 -0.6957 0.9259
C 0.4738 -0.8819 2.3685
C 1.9252 -0.4900 2.6355
C -0.4746 -0.0936 3.2688
N -0.2415 -1.7356 0.1840
N -0.4816 -1.2264 -1.0449
H -1.1992 1.1329 -5.3246
H 0.0941 2.0064 -4.4644
H -1.5836 2.2952 -4.0290
H 0.3681 1.5021 0.4852
H 0.3517 -1.9468 2.5731
H 2.6073 -1.0614 2.0078
H 2.0812 0.5696 2.4274
H 2.1840 -0.6680 3.6793
H -0.2420 -0.2714 4.3187
H -0.3804 0.9772 3.0815
H -1.5108 -0.3772 3.0913
H -0.7760 -1.8037 -1.8102